**Bond dissociation enthalpy by substituent, computed (gas phase, 298.15 K, from a machine-learned potential, ±0.5 kcal/mol)**

substituent	molecule	product	bond dissociation enthalpy (kcal/mol)
4-methoxyphenyl	COc1ccc(C(O)(C#N)CN(C)C)cc1	COc1ccc([C](O)C#N)cc1 + [CH2]N(C)C	62.4
H	CN(C)CC(O)C#N	[CH2]N(C)C + N#C[CH]O	71.8
methoxymethyl	COCC(O)(C#N)CN(C)C	COC[C](O)C#N + [CH2]N(C)C	71.1
chloromethyl	CN(C)CC(O)(C#N)CCl	[CH2]N(C)C + N#C[C](O)CCl	72.1
4-fluorophenyl	CN(C)CC(O)(C#N)c1ccc(F)cc1	[CH2]N(C)C + N#C[C](O)c1ccc(F)cc1	63.0
methylthio	CSC(O)(C#N)CN(C)C	CS[C](O)C#N + [CH2]N(C)C	70.5
4-aminophenyl	CN(C)CC(O)(C#N)c1ccc(N)cc1	[CH2]N(C)C + N#C[C](O)c1ccc(N)cc1	61.9
2-thienyl	CN(C)CC(O)(C#N)c1cccs1	[CH2]N(C)C + N#C[C](O)c1cccs1	64.0
4-chlorophenyl	CN(C)CC(O)(C#N)c1ccc(Cl)cc1	[CH2]N(C)C + N#C[C](O)c1ccc(Cl)cc1	62.8

substituent	molecule	product	bond dissociation enthalpy (kcal/mol)
hydroxy	NC(CO)C(F)(F)F	N[C](CO)C(F)(F)F + [H]	92.5
propynyl	CC#CCC(N)C(F)(F)F	CC#CC[C](N)C(F)(F)F + [H]	91.3
2-oxopropyl	CC(=O)CCC(N)C(F)(F)F	CC(=O)CC[C](N)C(F)(F)F + [H]	90.8
benzyl	NC(CCc1ccccc1)C(F)(F)F	N[C](CCc1ccccc1)C(F)(F)F + [H]	92.3
carboxy	NC(CC(=O)O)C(F)(F)F	N[C](CC(=O)O)C(F)(F)F + [H]	90.9
fluoromethyl	NC(CCF)C(F)(F)F	N[C](CCF)C(F)(F)F + [H]	90.3
H	CC(N)C(F)(F)F	C[C](N)C(F)(F)F + [H]	92.3

substituent	molecule	product	bond dissociation enthalpy (kcal/mol)
carboxy	COC(=O)CC(Cl)C(=O)O	COC(=O)C[C](Cl)C(=O)O + [H]	90.9
H	COC(=O)CCCl	COC(=O)C[CH]Cl + [H]	98.1
carbamoyl	COC(=O)CC(Cl)C(N)=O	COC(=O)C[C](Cl)C(N)=O + [H]	91.4
methyl	COC(=O)CC(C)Cl	COC(=O)C[C](C)Cl + [H]	97.3
cyclobutyl	COC(=O)CC(Cl)C1CCC1	COC(=O)C[C](Cl)C1CCC1 + [H]	96.6
formyl	COC(=O)CC(Cl)C=O	COC(=O)C[C](Cl)C=O + [H]	87.5
silyl	COC(=O)CC([SiH3])Cl	COC(=O)C[C]([SiH3])Cl + [H]	93.1
tert-butyl	COC(=O)CC(Cl)C(C)(C)C	COC(=O)C[C](Cl)C(C)(C)C + [H]	96.8